# Bond lengths and angles (calculated, isolated molecules, atoms numbered as in the SMILES, hydrogens last)

## CC(=O)N[C@H]1CCC[C@H]1C(F)(F)F

| bond | length (Å) |
| --- | --- |
| C1-C2 | 1.507 |
| C2=O3 | 1.218 |
| C2-N4 | 1.363 |
| N4-C5 | 1.442 |
| C5-C6 | 1.533 |
| C6-C7 | 1.542 |
| C7-C8 | 1.541 |
| C8-C9 | 1.531 |
| C9-C10 | 1.509 |
| C10-F11 | 1.347 |
| C10-F12 | 1.339 |
| C10-F13 | 1.340 |
| C9-C5 | 1.544 |

| angle | value (degrees) |
| --- | --- |
| C1-C2-O3 | 122.6 |
| C1-C2-N4 | 115.6 |
| O3-C2-N4 | 121.8 |
| C2-N4-C5 | 120.5 |
| N4-C5-C6 | 112.5 |
| N4-C5-C9 | 116.9 |
| C6-C5-C9 | 105.7 |
| C5-C6-C7 | 105.8 |
| C6-C7-C8 | 106.1 |
| C7-C8-C9 | 105.9 |
| C8-C9-C10 | 112.6 |
| C8-C9-C5 | 101.7 |
| C10-C9-C5 | 113.9 |
| C9-C10-F11 | 112.8 |

## COC(=O)NC(=O)C[C@]1(NO)CCCCC[C@@H](N(N)C(=O)O)C1

| bond | length (Å) |
| --- | --- |
| C1-O2 | 1.434 |
| O2-C3 | 1.320 |
| C3=O4 | 1.213 |
| C3-N5 | 1.384 |
| N5-C6 | 1.394 |
| C6=O7 | 1.210 |
| C6-C8 | 1.515 |
| C8-C9 | 1.540 |
| C9-N10 | 1.475 |
| N10-O11 | 1.442 |
| C9-C12 | 1.541 |
| C12-C13 | 1.535 |
| C13-C14 | 1.537 |
| C14-C15 | 1.533 |
| C15-C16 | 1.527 |
| C16-C17 | 1.525 |
| C17-N18 | 1.467 |
| N18-N19 | 1.409 |
| N18-C20 | 1.351 |
| C20=O21 | 1.223 |
| C20-O22 | 1.345 |
| C17-C23 | 1.540 |
| C23-C9 | 1.534 |

| angle | value (degrees) |
| --- | --- |
| C1-O2-C3 | 114.3 |
| O2-C3-O4 | 125.2 |
| O2-C3-N5 | 113.4 |
| O4-C3-N5 | 121.3 |
| C3-N5-C6 | 128.8 |
| N5-C6-O7 | 123.9 |
| N5-C6-C8 | 111.8 |
| O7-C6-C8 | 124.3 |
| C6-C8-C9 | 116.2 |
| C8-C9-N10 | 104.2 |
| C8-C9-C12 | 105.6 |
| C8-C9-C23 | 112.4 |
| N10-C9-C12 | 109.5 |
| N10-C9-C23 | 111.4 |